Calculated enthalpies of isomers (gas phase, 298.15 K)

C13H23N3OS (±0.012 eV):

{"isomer": "C=C[C@H]1CC[C@H](O)C[C@@H](/C=N/[C@@H]2CCNCS2)N1", "relative_enthalpy_ev": 0.000}
{"isomer": "C=C[C@H]1CC[C@H](O)C[C@H](/C=N/[C@@H]2CCNCS2)N1", "relative_enthalpy_ev": 0.023}
{"isomer": "C=C[C@H]1CC[C@H](O)C[C@@H](/C=N\\[C@H]2CCNCS2)N1", "relative_enthalpy_ev": 0.251}
{"isomer": "C=C[C@H]1CC[C@H](O)C[C@H](/C=N\\[C@H]2CCNCS2)N1", "relative_enthalpy_ev": 0.273}

C11H19NO2S (±0.011 eV):

{"isomer": "CC/C=C/[C@]1(CCO)C[C@H]2OCN[C@H]2S1", "relative_enthalpy_ev": 0.000}
{"isomer": "CC/C=C/[C@]1(CCO)C[C@@H]2OCN[C@@H]2S1", "relative_enthalpy_ev": 0.025}
{"isomer": "CC/C=C/[C@]1(CCO)C[C@H]2OCN[C@@H]2S1", "relative_enthalpy_ev": 0.689}
{"isomer": "CC/C=C/[C@]1(CCO)C[C@@H]2OCN[C@H]2S1", "relative_enthalpy_ev": 0.724}

C12H18O4 (±0.03 eV):

{"isomer": "O=C(O)[C@H]1[C@H]2CCCC[C@@H]2CC[C@H]1C(=O)O", "relative_enthalpy_ev": 0.000}
{"isomer": "COCCOCOCc1ccc(OC)cc1", "relative_enthalpy_ev": 3.742}

C5H7NO (±0.007 eV):

{"isomer": "C=C/C=C(\\N)C=O", "relative_enthalpy_ev": 0.000}
{"isomer": "C=C/C=C(/N)C=O", "relative_enthalpy_ev": 0.136}

C14H28N2O (±0.03 eV):

{"isomer": "NC[C@]1(N)CCC[C@]2(CCO)CCCC[C@H]2C1", "relative_enthalpy_ev": 0.000}
{"isomer": "C[C@H]1C[C@H]2CC[C@H](CO)NC[C@H]2CC[C@H]1CN", "relative_enthalpy_ev": 0.466}
{"isomer": "C[C@H](CN)O[C@H]1CCCCC[C@@]2(C)CCN[C@H]12", "relative_enthalpy_ev": 0.591}

C11H20F2N2 (±0.03 eV):

{"isomer": "CC[C@]1(NC(F)F)CC[C@@H]2CCNC[C@H]21", "relative_enthalpy_ev": 0.000}
{"isomer": "C[C@H]1CCN[C@@H]2NCCC[C@@H](C(F)F)[C@H]21", "relative_enthalpy_ev": 0.261}